**Calculated geometry and vibrations of C[Si](C)(C)[C@@H]1CC[C@H]1C1CCC1, C11H22Si (isolated molecules, Å, at the energy minimum)**

Vibrational wavenumbers, cm⁻¹: 26, 59, 72, 105, 125, 138, 146, 161, 165, 172, 186, 199, 209, 260, 289, 351, 372, 438, 527, 621, 646, 673, 695, 698, 718, 752, 767, 777, 792, 854, 857, 861, 875, 908, 921, 936, 938, 957, 972, 983, 1000, 1034, 1063, 1106, 1122, 1156, 1202, 1219, 1224, 1250, 1255, 1256, 1261, 1264, 1267, 1280, 1285, 1285, 1290, 1293, 1302, 1328, 1416, 1458, 1460, 1460, 1470, 1471, 1477, 1482, 1485, 1490, 1505, 1517, 3004, 3013, 3024, 3025, 3027, 3028, 3043, 3044, 3046, 3050, 3066, 3100, 3105, 3106, 3107, 3108, 3109, 3109, 3112, 3114, 3115, 3128
Zero-point energy: 8.258 eV
Entropy at 298.15 K (vibrations below 60 cm^-1 counted as 60): 519.7 J/(mol K)
Rotational constants (GHz): 1.211, 0.509, 0.414

34
C[Si](C)(C)[C@@H]1CC[C@H]1C1CCC1
H -0.004 -1.755 2.262
H -2.004 1.981 -1.746
C -1.047 1.779 -1.269
H -1.747 2.437 0.691
C 0.478 -0.784 2.350
H -1.378 0.320 2.074
H -0.247 3.275 0.240
H -0.486 -1.831 -4.021
H 0.564 -3.330 -1.575
H -0.228 -0.452 4.392
H 1.241 1.716 2.796
C 1.756 -0.321 -2.204
H 1.449 -0.821 1.853
C -0.818 0.349 -0.694
H 0.974 1.112 0.316
C 0.167 -2.569 -0.901
Si 0.036 -0.919 -1.772
C -0.308 0.471 1.896
C -0.808 2.346 0.143
C -0.959 -1.119 -3.343
C 0.597 -0.146 3.751
H -0.308 1.936 3.635
C 0.314 1.224 3.097
C -0.100 1.024 0.516
H -1.054 -0.168 -3.871
H 0.828 -2.512 -0.036
H 2.382 -0.228 -1.315
H 2.244 -1.026 -2.879
H 1.735 0.650 -2.701
H -0.809 -2.912 -0.551
H -1.966 -1.481 -3.130
H 1.532 -0.271 4.292
H -1.779 -0.044 -0.342
H -0.247 2.068 -1.953